# Reaction enthalpies from bond strengths (computed, gas phase, 298.15 K, bond dissociation enthalpies in kcal/mol, machine-learned potential, ±0.6 kcal/mol)

CC(C)(C)CC=CCCN + OO → NCCO + CC(C)(C)CC=CO; broken C-C in CC(C)(C)CC=CCCN 102.0, O-O in OO 50.1; formed C-O in NCCO 96.7, C-O in CC(C)(C)CC=CO 109.6; ΔH 152.1 - 206.3 = -54.2 kcal/mol

C#CCC(O)CCc1ccccc1 + CCl → C#CCC(O)CC + ClCc1ccccc1; broken C-C in C#CCC(O)CCc1ccccc1 79.4, C-Cl in CCl 83.6; formed C-C in C#CCC(O)CC 90.9, C-Cl in ClCc1ccccc1 71.6; ΔH 163.0 - 162.5 = 0.5 kcal/mol